**Conformers, calculated (gas phase, atoms numbered as in the SMILES, hydrogens last, machine-learned potential, ±0.4 kJ/mol)**

**CC(=O)C/N=C\F**

conformer	shape	ΔE (kJ/mol)
1	C1-C2-C4-N5 -165°; C2-C4-N5-C6 -75°	0.00
2	C1-C2-C4-N5 -22°; C2-C4-N5-C6 -148°	0.39

**CNc1ncno1**

conformer	shape	ΔE (kJ/mol)
1	C1-N2-C3-N4 13°	0.00
2	C1-N2-C3-N4 -166°	2.41

**C[Si](C)(C)c1ccc(C2CC2)cc1**

conformer	shape	ΔE (kJ/mol)
1	C1-Si2-C5-C6 121°; C7-C8-C9-C10 145°	0.00
2	C1-Si2-C5-C6 180°; C7-C8-C9-C10 -126°	4.51

**FC(F)(F)O/C=C/C=C\C=C/c1ccc(Cl)cc1**

conformer	shape	ΔE (kJ/mol)
1	F1-C2-O5-C6 -180°; C2-O5-C6-C7 170°; C6-C7-C8-C9 178°; C8-C9-C10-C11 173°; C10-C11-C12-C13 144°	0.00
2	F1-C2-O5-C6 179°; C2-O5-C6-C7 0°; C6-C7-C8-C9 178°; C8-C9-C10-C11 173°; C10-C11-C12-C13 -38°	4.88
3	F1-C2-O5-C6 -180°; C2-O5-C6-C7 -180°; C6-C7-C8-C9 37°; C8-C9-C10-C11 -167°; C10-C11-C12-C13 35°	9.18
4	F1-C2-O5-C6 -60°; C2-O5-C6-C7 157°; C6-C7-C8-C9 168°; C8-C9-C10-C11 -48°; C10-C11-C12-C13 -37°	9.82
5	F1-C2-O5-C6 -60°; C2-O5-C6-C7 179°; C6-C7-C8-C9 172°; C8-C9-C10-C11 -49°; C10-C11-C12-C13 143°	10.10

**C[S@](=O)C1=NNCC1**

conformer	shape	ΔE (kJ/mol)
1	C1-S2-C4-N5 -28°	0.00
2	C1-S2-C4-N5 -55°	3.61

**C[S@](=O)C[C@H](N=O)c1ccc(C(F)(F)F)cc1**

conformer	shape	ΔE (kJ/mol)
1	C1-S2-C4-C5 165°; S2-C4-C5-N6 -175°; C4-C5-N6-O7 -8°; C4-C5-C8-C9 72°; C10-C11-C12-F13 -37°	0.00
2	C1-S2-C4-C5 67°; S2-C4-C5-N6 -97°; C4-C5-N6-O7 -13°; C4-C5-C8-C9 -111°; C10-C11-C12-F13 -149°	3.89
3	C1-S2-C4-C5 65°; S2-C4-C5-N6 -103°; C4-C5-N6-O7 129°; C4-C5-C8-C9 -116°; C10-C11-C12-F13 -91°	7.70
4	C1-S2-C4-C5 72°; S2-C4-C5-N6 -125°; C4-C5-N6-O7 104°; C4-C5-C8-C9 80°; C10-C11-C12-F13 -71°	8.51
5	C1-S2-C4-C5 -92°; S2-C4-C5-N6 -174°; C4-C5-N6-O7 108°; C4-C5-C8-C9 -112°; C10-C11-C12-F13 -33°	10.40